Enthalpies of isomers, computed (gas phase, 298.15 K)

C6H11N3O3 (±2 kJ/mol):

isomer: ΔH relative to the lowest isomer listed (kJ/mol)
- CC(=O)[C@@H](N)C(=O)NCC(N)=O: 0.0
- CC(=O)NC/C(=N/O)NC(C)=O: 143.8
- NC[C@@H]1CCN([N+](=O)[O-])C(=O)C1: 413.7
- CC(=O)N/C=C\N(C)C[N+](=O)[O-]: 398.0
- CC(=O)NCNC(=O)[C@@H](N)C=O: 37.2

C11H24O2SSi (±1 kJ/mol):

- CO[C@@H]1C[C@H](CCO)[C@@](C)([Si](C)(C)C)S1: 4.3
- CO[C@@H]1C[C@@H](CCO)[C@@](C)([Si](C)(C)C)S1: 5.7
- CO[C@@H]1C[C@H](CCO)[C@](C)([Si](C)(C)C)S1: 5.3
- CO[C@@H]1C[C@@H](CCO)[C@](C)([Si](C)(C)C)S1: 0.0